Bond dissociation enthalpy by substituent, calculated (isolated molecules, 298.15 K, ±2 kJ/mol)

| substituent | molecule | product | bond dissociation enthalpy (kJ/mol) |
| --- | --- | --- | --- |
| hydroxymethyl | OCc1cc(C2CC2)[nH]n1 | OCc1[c]c(C2CC2)[nH]n1 + [H] | 504 |
| methylsulfonyl | CS(=O)(=O)c1cc(C2CC2)[nH]n1 | CS(=O)(=O)c1[c]c(C2CC2)[nH]n1 + [H] | 513 |
| dimethylamino | CN(C)c1cc(C2CC2)[nH]n1 | CN(C)c1[c]c(C2CC2)[nH]n1 + [H] | 500 |
| hydroxy | Oc1cc(C2CC2)[nH]n1 | Oc1[c]c(C2CC2)[nH]n1 + [H] | 507 |
| acetyl | CC(=O)c1cc(C2CC2)[nH]n1 | CC(=O)c1[c]c(C2CC2)[nH]n1 + [H] | 509 |
| bromo | Brc1cc(C2CC2)[nH]n1 | Brc1[c]c(C2CC2)[nH]n1 + [H] | 509 |
| carboxy | O=C(O)c1cc(C2CC2)[nH]n1 | O=C(O)c1[c]c(C2CC2)[nH]n1 + [H] | 511 |
| formyl | O=Cc1cc(C2CC2)[nH]n1 | O=Cc1[c]c(C2CC2)[nH]n1 + [H] | 509 |

| substituent | molecule | product | bond dissociation enthalpy (kJ/mol) |
| --- | --- | --- | --- |
| cyclopropyl | Brc1ccc(C2CC2)o1 | Brc1[c]cc(C2CC2)o1 + [H] | 506 |
| acetamido | CC(=O)Nc1ccc(Br)o1 | CC(=O)Nc1c[c]c(Br)o1 + [H] | 506 |
| aminomethyl | NCc1ccc(Br)o1 | NCc1c[c]c(Br)o1 + [H] | 506 |
| benzyl | Brc1ccc(Cc2ccccc2)o1 | Brc1[c]cc(Cc2ccccc2)o1 + [H] | 503 |
| nitro | O=[N+]([O-])c1ccc(Br)o1 | O=[N+]([O-])c1c[c]c(Br)o1 + [H] | 509 |
| acetyl | CC(=O)c1ccc(Br)o1 | CC(=O)c1c[c]c(Br)o1 + [H] | 507 |
| acetoxy | CC(=O)Oc1ccc(Br)o1 | CC(=O)Oc1c[c]c(Br)o1 + [H] | 506 |
| methoxycarbonyl | COC(=O)c1ccc(Br)o1 | COC(=O)c1c[c]c(Br)o1 + [H] | 508 |

| substituent | molecule | product | bond dissociation enthalpy (kJ/mol) |
| --- | --- | --- | --- |
| mercapto | [N-]=[N+]=NCC(=O)CS | [N-]=[N+]=NCC(=O)[CH]S + [H] | 339 |
| phenyl | [N-]=[N+]=NCC(=O)Cc1ccccc1 | [N-]=[N+]=NCC(=O)[CH]c1ccccc1 + [H] | 350 |
| ethyl | CCCC(=O)CN=[N+]=[N-] | CC[CH]C(=O)CN=[N+]=[N-] + [H] | 384 |
| H | CC(=O)CN=[N+]=[N-] | [CH2]C(=O)CN=[N+]=[N-] + [H] | 404 |
| fluoro | [N-]=[N+]=NCC(=O)CF | [N-]=[N+]=NCC(=O)[CH]F + [H] | 382 |
| benzyl | [N-]=[N+]=NCC(=O)CCc1ccccc1 | [N-]=[N+]=NCC(=O)[CH]Cc1ccccc1 + [H] | 389 |
| formyl | [N-]=[N+]=NCC(=O)CC=O | [N-]=[N+]=NCC(=O)[CH]C=O + [H] | 381 |
| cyclopropyl | [N-]=[N+]=NCC(=O)CC1CC1 | [N-]=[N+]=NCC(=O)[CH]C1CC1 + [H] | 366 |